# Conformers, computed (gas phase, atoms numbered as in the SMILES, hydrogens last, ±0.004 eV)

## Nc1csc(CO)c1/N=C/[C@H]1CS[C@@H]2CNCC[C@@H]2[C@H]1F

{"conformer": "1", "shape": "H22-N1-C2-C3 -160°; S4-C5-C6-O7 -96°; C5-C6-O7-H27 -177°; C5-C8-N9-C10 -41°; N9-C10-C11-C12 139°; C10 on C11 equatorial; C15 on C14 equatorial; C18 on C19 axial; F21 on C20 axial; S13 on C14 axial; C20 on C19 equatorial", "relative_energy_ev": 0.000}
{"conformer": "2", "shape": "H22-N1-C2-C3 31°; S4-C5-C6-O7 95°; C5-C6-O7-H27 -173°; C5-C8-N9-C10 47°; N9-C10-C11-C12 10°; C10 on C11 equatorial; C15 on C14 equatorial; C18 on C19 axial; F21 on C20 axial; S13 on C14 axial; C20 on C19 equatorial", "relative_energy_ev": 0.020}
{"conformer": "3", "shape": "H22-N1-C2-C3 -152°; S4-C5-C6-O7 -95°; C5-C6-O7-H27 53°; C5-C8-N9-C10 -127°; N9-C10-C11-C12 2°; C10 on C11 equatorial; C15 on C14 equatorial; C18 on C19 axial; F21 on C20 axial; S13 on C14 axial; C20 on C19 equatorial", "relative_energy_ev": 0.038}
{"conformer": "4", "shape": "H22-N1-C2-C3 31°; S4-C5-C6-O7 -128°; C5-C6-O7-H27 49°; C5-C8-N9-C10 44°; N9-C10-C11-C12 116°; C10 on C11 equatorial; C15 on C14 equatorial; C18 on C19 axial; F21 on C20 axial; S13 on C14 axial; C20 on C19 equatorial", "relative_energy_ev": 0.044}
{"conformer": "5", "shape": "H22-N1-C2-C3 -21°; S4-C5-C6-O7 -127°; C5-C6-O7-H27 -60°; C5-C8-N9-C10 -141°; N9-C10-C11-C12 8°; C10 on C11 equatorial; C15 on C14 equatorial; C18 on C19 axial; F21 on C20 axial; S13 on C14 axial; C20 on C19 equatorial; hydrogen bond O7-H···N9 2.29 Å", "relative_energy_ev": 0.047}

## Nc1csc(COC(=O)c2snc(Cl)c2N)c1Cl

{"conformer": "1", "shape": "H19-N1-C2-C3 158°; S4-C5-C6-O7 87°; C5-C6-O7-C8 -84°; C6-O7-C8-O9 -1°; O7-C8-C10-S11 -2°; hydrogen bond N16-H···O9 2.18 Å", "relative_energy_ev": 0.000}
{"conformer": "2", "shape": "H19-N1-C2-C3 -29°; S4-C5-C6-O7 97°; C5-C6-O7-C8 180°; C6-O7-C8-O9 1°; O7-C8-C10-S11 3°; hydrogen bond N16-H···O9 2.18 Å", "relative_energy_ev": 0.030}
{"conformer": "3", "shape": "H19-N1-C2-C3 -28°; S4-C5-C6-O7 -95°; C5-C6-O7-C8 -177°; C6-O7-C8-O9 -1°; O7-C8-C10-S11 -3°; hydrogen bond N16-H···O9 2.18 Å", "relative_energy_ev": 0.035}
{"conformer": "4", "shape": "H19-N1-C2-C3 -28°; S4-C5-C6-O7 97°; C5-C6-O7-C8 -86°; C6-O7-C8-O9 -4°; O7-C8-C10-S11 174°", "relative_energy_ev": 0.079}
{"conformer": "5", "shape": "H19-N1-C2-C3 27°; S4-C5-C6-O7 103°; C5-C6-O7-C8 179°; C6-O7-C8-O9 2°; O7-C8-C10-S11 179°", "relative_energy_ev": 0.089}

## Nc1csc(NC(=O)c2ccccc2)c1NCn1ccnc1

{"conformer": "1", "shape": "H23-N1-C2-C3 126°; S4-C5-N6-C7 -3°; C5-N6-C7-O8 -3°; N6-C7-C9-C10 -160°; C5-C15-N16-C17 -89°", "relative_energy_ev": 0.000}
{"conformer": "2", "shape": "H23-N1-C2-C3 3°; S4-C5-N6-C7 -10°; C5-N6-C7-O8 -3°; N6-C7-C9-C10 157°; C5-C15-N16-C17 -89°", "relative_energy_ev": 0.002}
{"conformer": "3", "shape": "H23-N1-C2-C3 -19°; S4-C5-N6-C7 -129°; C5-N6-C7-O8 -6°; N6-C7-C9-C10 -26°; C5-C15-N16-C17 -109°", "relative_energy_ev": 0.135}
{"conformer": "4", "shape": "H23-N1-C2-C3 88°; S4-C5-N6-C7 5°; C5-N6-C7-O8 4°; N6-C7-C9-C10 -161°; C5-C15-N16-C17 55°", "relative_energy_ev": 0.153}